# Geometry and vibrations of O=C1O[C@@H]([N+](=O)[O-])C[C@@H]1Cl, C4H4ClNO4 (computed, gas phase, Å, at the energy minimum)

Vibrational wavenumbers, cm⁻¹: 49, 72, 92, 198, 233, 326, 354, 416, 483, 542, 654, 692, 749, 790, 813, 880, 916, 992, 1006, 1072, 1143, 1151, 1206, 1255, 1306, 1316, 1343, 1375, 1402, 1494, 1634, 1902, 3093, 3124, 3159, 3178
Zero-point energy: 242 kJ/mol
Entropy at 298.15 K (vibrations below 60 cm^-1 counted as 60): 394.0 J/(mol K)
Rotational constants (GHz): 2.272, 0.778, 0.673

14
O=C1O[C@@H]([N+](=O)[O-])C[C@@H]1Cl C4H4ClNO4
O -0.7196 -1.1079 -0.7378
C 1.3053 -0.0169 -0.2253
C -1.0512 0.1116 -0.1574
C 0.1814 1.0052 -0.2505
H 1.6494 -0.2310 0.7828
H 0.1687 1.5175 -1.2100
H -1.9599 0.5053 -0.5952
Cl 2.7089 0.4471 -1.1860
C 0.6492 -1.2799 -0.7756
N -1.3728 -0.1069 1.3104
O -0.6830 -0.9084 1.9147
O 1.1509 -2.2669 -1.1919
H 0.2290 1.7408 0.5469
O -2.2563 0.5904 1.7750